Computed electron affinities of radicals (isolated molecules, 298.15 K, ±0.016 to 0.03 eV)

{"radical": "CC(=O)CC1=C[C]1C(C)=O", "anion": "CC(=O)CC1=C[C-]1C(C)=O", "electron_affinity_ev": 1.105}
{"radical": "COC(=O)c1cccc(N[CH]C(N)=O)c1", "anion": "COC(=O)c1cccc(N[CH-]C(N)=O)c1", "electron_affinity_ev": 1.602}
{"radical": "[CH2]C(=O)Nc1cscc1N(C)C", "anion": "[CH2-]C(=O)Nc1cscc1N(C)C", "electron_affinity_ev": 1.824}
{"radical": "[O]N=CF", "anion": "[O-]N=CF", "electron_affinity_ev": 1.831}
{"radical": "C=Cc1ncccc1[NH]", "anion": "C=Cc1ncccc1[NH-]", "electron_affinity_ev": 1.956}
{"radical": "[CH2]C(=O)C1C=C1CC(C)=O", "anion": "[CH2-]C(=O)C1C=C1CC(C)=O", "electron_affinity_ev": 2.108}
{"radical": "[CH2]C(=O)CC1=CC1C(C)=O", "anion": "[CH2-]C(=O)CC1=CC1C(C)=O", "electron_affinity_ev": 2.287}
{"radical": "COC(=O)c1cccc([N]CC(N)=O)c1", "anion": "COC(=O)c1cccc([N-]CC(N)=O)c1", "electron_affinity_ev": 2.329}
{"radical": "CC(=O)[CH]C1=CC1C(C)=O", "anion": "CC(=O)[CH-]C1=CC1C(C)=O", "electron_affinity_ev": 2.459}
{"radical": "CC(=O)[N]c1cscc1N(C)C", "anion": "CC(=O)[N-]c1cscc1N(C)C", "electron_affinity_ev": 2.589}
{"radical": "CS(=O)(=O)CC(=O)NC[S]", "anion": "CS(=O)(=O)CC(=O)NC[S-]", "electron_affinity_ev": 2.715}
{"radical": "CSc1ccc([S])c(C(F)(F)F)c1", "anion": "CSc1ccc([S-])c(C(F)(F)F)c1", "electron_affinity_ev": 2.810}
{"radical": "[CH2]S(=O)(=O)CC(=O)NCS", "anion": "[CH2-]S(=O)(=O)CC(=O)NCS", "electron_affinity_ev": 2.817}
{"radical": "O=C(NC1=CC=N[N]1)c1ccc(C(F)F)n1C#Cc1cccnn1", "anion": "O=C(Nc1ccn[n-]1)c1ccc(C(F)F)n1C#Cc1cccnn1", "electron_affinity_ev": 3.205}
{"radical": "CS(=O)(=O)[CH]C(=O)NCS", "anion": "CS(=O)(=O)[CH-]C(=O)NCS", "electron_affinity_ev": 3.252}
{"radical": "O=C([N]c1ccn[nH]1)c1ccc(C(F)F)n1C#Cc1cccnn1", "anion": "O=C([N-]c1ccn[nH]1)c1ccc(C(F)F)n1C#Cc1cccnn1", "electron_affinity_ev": 3.441}
{"radical": "COC(=O)c1cccc(NCC([NH])=O)c1", "anion": "COC(=O)c1cccc(NCC([NH-])=O)c1", "electron_affinity_ev": 3.523}
{"radical": "CS(=O)(=O)CC(=O)[N]CS", "anion": "CS(=O)(=O)CC(=O)[N-]CS", "electron_affinity_ev": 3.678}